Computed positions (Å), a relaxed molecule. Atoms in the order of the SMILES, hydrogens last

C1: at (-2.543, 0.559, -2.259)
C2: at (-2.151, 0.565, -1.120)
C3: at (-1.648, 0.576, 0.254)
C4: at (-0.165, 0.860, 0.314)
N5: at (0.122, 1.975, 0.875)
O6: at (1.506, 2.216, 0.867)
P7: at (1.071, -0.231, -0.503)
C8: at (0.105, -1.793, -0.590)
C9: at (2.148, -0.670, 0.923)
H10: at (-2.892, 0.565, -3.262)
H11: at (-1.867, -0.385, 0.722)
H12: at (-2.157, 1.351, 0.827)
H13: at (1.561, 3.098, 1.242)
H14: at (-0.274, -2.114, 0.381)
H15: at (0.776, -2.564, -0.968)
H16: at (-0.720, -1.693, -1.291)
H17: at (2.740, -1.535, 0.622)
H18: at (2.817, 0.152, 1.155)
H19: at (1.571, -0.931, 1.810)

Bonds of each atom but hydrogen, with their lengths:
C1: C2 1.205, H10 1.062
C2: C1 1.205, C3 1.463
C3: C2 1.463, C4 1.511, H11 1.091, H12 1.090
C4: C3 1.511, N5 1.281, P7 1.840
N5: C4 1.281, O6 1.405
O6: N5 1.405, H13 0.960
P7: C4 1.840, C8 1.839, C9 1.840
C8: P7 1.839, H14 1.091, H15 1.090, H16 1.087
C9: P7 1.840, H17 1.091, H18 1.085, H19 1.090

Double bond: C4=N5
Triple bond: C1#C2

C4=N5 Z: P7 and O6 on the same side

SMILES: C#CC/C(=N/O)P(C)C